Computed reaction energies (gas phase, 298.15 K, machine-learned potential, ±3 kJ/mol)

| reaction | type | ΔH (kJ/mol) | Gibbs energy of reaction (kJ/mol) |
| --- | --- | --- | --- |
| COC(=O)CNCCO -> C=CNCC(=O)OC + O (water) | loss of water | 19.5 | -30.8 |
| COC(=O)CNCCO + C (methane) -> CCNCCO + COC=O (methyl formate) | exchange of groups with methane | 39.5 | 27.4 |
| COC(=O)CNCCO + O (water) -> CO (methanol) + O=C(O)CNCCO | hydrolysis of the C(=O)-O bond | 22.0 | 16.6 |
| COC(=O)CNCCO + ClCl (chlorine) -> COC(=O)CNC(Cl)CO + Cl (hydrogen chloride) | chlorination of a saturated carbon | -145.6 | -144.8 |
| COC(=O)CNCCO + C (methane) -> CCNCC(=O)OC + CO (methanol) | exchange of groups with methane | 32.4 | 19.1 |
| COC(=O)CNCCO + ClCl (chlorine) -> O=C(CNCCO)OCCl + Cl (hydrogen chloride) | chlorination of a saturated carbon | -104.5 | -105.3 |
| COC(=O)CNCCO -> COC(=O)CNCC=O + [H][H] (hydrogen) | loss of hydrogen from the alcohol | 82.7 | 42.9 |
| COC(=O)CNCCl + ClCl (chlorine) -> O=C(CNCCl)OCCl + Cl (hydrogen chloride) | chlorination of a saturated carbon | -109.0 | -106.8 |
| COC(=O)CNCCl + C (methane) -> CCNCCl + COC=O (methyl formate) | exchange of groups with methane | 34.5 | 25.6 |
| COC(=O)CNCCl + ClCl (chlorine) -> COC(=O)CNC(Cl)Cl + Cl (hydrogen chloride) | chlorination of a saturated carbon | -110.4 | -107.3 |
| COC(=O)CNCCl + O (water) -> CO (methanol) + O=C(O)CNCCl | hydrolysis of the C(=O)-O bond | 21.6 | 16.5 |
| COC(=O)CNCCl + O (water) -> COC(=O)CNCO + Cl (hydrogen chloride) | exchange of chlorine for hydroxyl | 26.2 | 27.8 |
| COC(=O)CNCCl + C (methane) -> CNCCl + COC(C)=O (methyl acetate) | exchange of groups with methane | 12.4 | 0.9 |